Computed proton affinities (gas phase, 298.15 K, ±0.5 kcal/mol):

CC(=O)NN1CCOC(N)C1

| ion formed | atom | proton affinity (kcal/mol) |
| --- | --- | --- |
| CC(=O)NN1CCOC([NH3+])C1 | N | 226.9 |
| CC(=O)N[NH+]1CCOC(N)C1 | N | 222.2 |

CC(=O)Nc1ccc(CO)nn1

| ion formed | atom | proton affinity (kcal/mol) |
| --- | --- | --- |
| CC(=O)Nc1ccc(CO)n[nH+]1 | N | 228.2 |
| CC(=O)Nc1ccc(CO)[nH+]n1 | N | 228.0 |

OC(COC(F)(F)F)C(O)c1ccco1

| ion formed | atom | proton affinity (kcal/mol) |
| --- | --- | --- |
| OC(c1ccco1)C([OH2+])COC(F)(F)F | O | 194.1 |
| OC(COC(F)(F)F)C([OH2+])c1ccco1 | O | 193.6 |